Vibrations of C=C[C@H](NC(C)=O)OC/C=C/S(C)(=O)=O, C9H15NO4S, calculated (isolated molecules, harmonic)

Vibrational wavenumbers, cm⁻¹: 28, 39, 43, 51, 71, 75, 96, 117, 136, 170, 193, 206, 229, 293, 311, 319, 322, 379, 389, 410, 441, 477, 502, 509, 550, 611, 626, 670, 707, 744, 806, 852, 913, 949, 961, 973, 976, 980, 994, 998, 1012, 1016, 1061, 1072, 1133, 1176, 1177, 1190, 1232, 1272, 1304, 1308, 1318, 1341, 1357, 1370, 1381, 1406, 1410, 1458, 1464, 1468, 1478, 1491, 1497, 1552, 1696, 1698, 1750, 3019, 3058, 3058, 3078, 3085, 3138, 3145, 3156, 3161, 3167, 3168, 3174, 3224, 3242, 3643
Zero-point energy: 6.554 eV
Entropy at 298.15 K (vibrations below 60 cm^-1 counted as 60): 564.2 J/(mol K)
Rotational constants (GHz): 0.725, 0.335, 0.266